# Computed reaction enthalpies from bond strengths (gas phase, 298.15 K, bond dissociation enthalpies in kcal/mol, ±0.5 kcal/mol)

CSc1ccc(CO)s1 + chlorine, ClCl → CSc1ccc(Cl)s1 + OCCl: ΔH -19.2 kcal/mol
  broken: C-C in CSc1ccc(CO)s1 103.1, Cl-Cl in chlorine, ClCl 57.8
  formed: C-Cl in CSc1ccc(Cl)s1 96.9, C-Cl in OCCl 83.2